**Calculated bond dissociation enthalpy by substituent (isolated molecules, 298.15 K, machine-learned potential, ±0.5 kcal/mol)**

substituent: molecule; product; bond dissociation enthalpy (kcal/mol)
- bromo: C=CC(Br)OC(C)=O; C=[C]C(Br)OC(C)=O + [H]; 108.8
- methylthio: C=CC(OC(C)=O)SC; C=[C]C(OC(C)=O)SC + [H]; 109.8
- amino: C=CC(N)OC(C)=O; C=[C]C(N)OC(C)=O + [H]; 111.2
- allyl: C=CCC(C=C)OC(C)=O; C=[C]C(CC=C)OC(C)=O + [H]; 109.3
- mercapto: C=CC(S)OC(C)=O; C=[C]C(S)OC(C)=O + [H]; 110.1
- cyclopropyl: C=CC(OC(C)=O)C1CC1; C=[C]C(OC(C)=O)C1CC1 + [H]; 109.7
- 4-nitrophenyl: C=CC(OC(C)=O)c1ccc([N+](=O)[O-])cc1; C=[C]C(OC(C)=O)c1ccc([N+](=O)[O-])cc1 + [H]; 109.7
- cyclobutyl: C=CC(OC(C)=O)C1CCC1; C=[C]C(OC(C)=O)C1CCC1 + [H]; 109.6
- 4-pyridyl: C=CC(OC(C)=O)c1ccncc1; C=[C]C(OC(C)=O)c1ccncc1 + [H]; 109.5
- methylsulfonyl: C=CC(OC(C)=O)S(C)(=O)=O; C=[C]C(OC(C)=O)S(C)(=O)=O + [H]; 111.5
- propynyl: C=CC(C#CC)OC(C)=O; C=[C]C(C#CC)OC(C)=O + [H]; 110.5
- nitro: C=CC(OC(C)=O)[N+](=O)[O-]; C=[C]C(OC(C)=O)[N+](=O)[O-] + [H]; 112.2
- trifluoromethoxy: C=CC(OC(C)=O)OC(F)(F)F; C=[C]C(OC(C)=O)OC(F)(F)F + [H]; 111.8
- cyanomethyl: C=CC(CC#N)OC(C)=O; C=[C]C(CC#N)OC(C)=O + [H]; 110.4
- chloromethyl: C=CC(CCl)OC(C)=O; C=[C]C(CCl)OC(C)=O + [H]; 109.8
- methoxymethyl: C=CC(COC)OC(C)=O; C=[C]C(COC)OC(C)=O + [H]; 109.5
- hydroxy: C=CC(O)OC(C)=O; C=[C]C(O)OC(C)=O + [H]; 111.6
- 4-cyanophenyl: C=CC(OC(C)=O)c1ccc(C#N)cc1; C=[C]C(OC(C)=O)c1ccc(C#N)cc1 + [H]; 109.7
- acetamido: C=CC(NC(C)=O)OC(C)=O; C=[C]C(NC(C)=O)OC(C)=O + [H]; 110.3
- tert-butyl: C=CC(OC(C)=O)C(C)(C)C; C=[C]C(OC(C)=O)C(C)(C)C + [H]; 108.7
- benzyl: C=CC(Cc1ccccc1)OC(C)=O; C=[C]C(Cc1ccccc1)OC(C)=O + [H]; 109.7
- chloro: C=CC(Cl)OC(C)=O; C=[C]C(Cl)OC(C)=O + [H]; 110.0
- dimethylamino: C=CC(OC(C)=O)N(C)C; C=[C]C(OC(C)=O)N(C)C + [H]; 110.1
- H: C=CCOC(C)=O; C=[C]COC(C)=O + [H]; 109.6
- hydroxymethyl: C=CC(CO)OC(C)=O; C=[C]C(CO)OC(C)=O + [H]; 109.3
- methyl: C=CC(C)OC(C)=O; C=[C]C(C)OC(C)=O + [H]; 109.5
- methoxy: C=CC(OC)OC(C)=O; C=[C]C(OC)OC(C)=O + [H]; 111.3
- trimethylsilyl: C=CC(OC(C)=O)[Si](C)(C)C; C=[C]C(OC(C)=O)[Si](C)(C)C + [H]; 108.3
- 2-oxopropyl: C=CC(CC(C)=O)OC(C)=O; C=[C]C(CC(C)=O)OC(C)=O + [H]; 109.2
- 4-methoxyphenyl: C=CC(OC(C)=O)c1ccc(OC)cc1; C=[C]C(OC(C)=O)c1ccc(OC)cc1 + [H]; 109.8
- 4-(trifluoromethyl)phenyl: C=CC(OC(C)=O)c1ccc(C(F)(F)F)cc1; C=[C]C(OC(C)=O)c1ccc(C(F)(F)F)cc1 + [H]; 109.6
- fluoromethyl: C=CC(CF)OC(C)=O; C=[C]C(CF)OC(C)=O + [H]; 109.6
- 4-fluorophenyl: C=CC(OC(C)=O)c1ccc(F)cc1; C=[C]C(OC(C)=O)c1ccc(F)cc1 + [H]; 109.7
- 2-thienyl: C=CC(OC(C)=O)c1cccs1; C=[C]C(OC(C)=O)c1cccs1 + [H]; 109.7
- acetoxy: C=CC(OC(C)=O)OC(C)=O; C=[C]C(OC(C)=O)OC(C)=O + [H]; 111.4
- 2-hydroxyethyl: C=CC(CCO)OC(C)=O; C=[C]C(CCO)OC(C)=O + [H]; 109.9
- carbamoyl: C=CC(OC(C)=O)C(N)=O; C=[C]C(OC(C)=O)C(N)=O + [H]; 109.8
- fluoro: C=CC(F)OC(C)=O; C=[C]C(F)OC(C)=O + [H]; 111.7
- carboxymethyl: C=CC(CC(=O)O)OC(C)=O; C=[C]C(CC(=O)O)OC(C)=O + [H]; 109.6
- difluoromethyl: C=CC(OC(C)=O)C(F)F; C=[C]C(OC(C)=O)C(F)F + [H]; 111.2

- nitro: O=[N+]([O-])c1cccc(NCCc2ccccc2)c1; O=[N+]([O-])c1[c]c(NCCc2ccccc2)ccc1 + [H]; 115.0
- H: c1ccc(CCNc2ccccc2)cc1; [c]1ccccc1NCCc1ccccc1 + [H]; 112.2
- formyl: O=Cc1cccc(NCCc2ccccc2)c1; O=Cc1[c]c(NCCc2ccccc2)ccc1 + [H]; 114.4
- methyl: Cc1cccc(NCCc2ccccc2)c1; Cc1[c]c(NCCc2ccccc2)ccc1 + [H]; 112.2
- carbamoyl: NC(=O)c1cccc(NCCc2ccccc2)c1; NC(=O)c1[c]c(NCCc2ccccc2)ccc1 + [H]; 111.3
- dimethylamino: CN(C)c1cccc(NCCc2ccccc2)c1; CN(C)c1[c]c(NCCc2ccccc2)ccc1 + [H]; 111.9
- amino: Nc1cccc(NCCc2ccccc2)c1; Nc1[c]c(NCCc2ccccc2)ccc1 + [H]; 113.0
- cyano: N#Cc1cccc(NCCc2ccccc2)c1; N#Cc1[c]c(NCCc2ccccc2)ccc1 + [H]; 114.5
- bromo: Brc1cccc(NCCc2ccccc2)c1; Brc1[c]c(NCCc2ccccc2)ccc1 + [H]; 113.4
- cyclopropyl: c1ccc(CCNc2cccc(C3CC3)c2)cc1; [c]1c(NCCc2ccccc2)cccc1C1CC1 + [H]; 112.4
- hydroxy: Oc1cccc(NCCc2ccccc2)c1; Oc1[c]c(NCCc2ccccc2)ccc1 + [H]; 113.6
- methylthio: CSc1cccc(NCCc2ccccc2)c1; CSc1[c]c(NCCc2ccccc2)ccc1 + [H]; 112.7
- aminomethyl: NCc1cccc(NCCc2ccccc2)c1; NCc1[c]c(NCCc2ccccc2)ccc1 + [H]; 112.5
- isopropyl: CC(C)c1cccc(NCCc2ccccc2)c1; CC(C)c1[c]c(NCCc2ccccc2)ccc1 + [H]; 112.3
- fluoro: Fc1cccc(NCCc2ccccc2)c1; Fc1[c]c(NCCc2ccccc2)ccc1 + [H]; 115.0
- hydroxymethyl: OCc1cccc(NCCc2ccccc2)c1; OCc1[c]c(NCCc2ccccc2)ccc1 + [H]; 111.9
- mercapto: Sc1cccc(NCCc2ccccc2)c1; Sc1[c]c(NCCc2ccccc2)ccc1 + [H]; 112.5
- ethyl: CCc1cccc(NCCc2ccccc2)c1; CCc1[c]c(NCCc2ccccc2)ccc1 + [H]; 112.1
- acetyl: CC(=O)c1cccc(NCCc2ccccc2)c1; CC(=O)c1[c]c(NCCc2ccccc2)ccc1 + [H]; 112.1
- vinyl: C=Cc1cccc(NCCc2ccccc2)c1; C=Cc1[c]c(NCCc2ccccc2)ccc1 + [H]; 111.7
- carboxy: O=C(O)c1cccc(NCCc2ccccc2)c1; O=C(O)c1[c]c(NCCc2ccccc2)ccc1 + [H]; 113.6
- methoxy: COc1cccc(NCCc2ccccc2)c1; COc1[c]c(NCCc2ccccc2)ccc1 + [H]; 112.6
- ethynyl: C#Cc1cccc(NCCc2ccccc2)c1; C#Cc1[c]c(NCCc2ccccc2)ccc1 + [H]; 113.5
- chloro: Clc1cccc(NCCc2ccccc2)c1; Clc1[c]c(NCCc2ccccc2)ccc1 + [H]; 113.9

- tert-butyl: CNC(=O)OCC(C)(C)C; [CH3] + CC(C)(C)COC([NH])=O; 94.5
- phenyl: CNC(=O)OCc1ccccc1; [CH3] + [NH]C(=O)OCc1ccccc1; 95.0
- acetoxy: CNC(=O)OCOC(C)=O; [CH3] + CC(=O)OCOC([NH])=O; 96.5
- acetyl: CNC(=O)OCC(C)=O; [CH3] + CC(=O)COC([NH])=O; 95.3
- aminomethyl: CNC(=O)OCCN; [CH3] + [NH]C(=O)OCCN; 94.7
- methylthio: CNC(=O)OCSC; [CH3] + CSCOC([NH])=O; 94.4
- cyano: CNC(=O)OCC#N; [CH3] + N#CCOC([NH])=O; 96.7
- benzyl: CNC(=O)OCCc1ccccc1; [CH3] + [NH]C(=O)OCCc1ccccc1; 94.9
- fluoro: CNC(=O)OCF; [CH3] + [NH]C(=O)OCF; 96.6
- isopropyl: CNC(=O)OCC(C)C; [CH3] + CC(C)COC([NH])=O; 94.6
- hydroxymethyl: CNC(=O)OCCO; [CH3] + [NH]C(=O)OCCO; 96.1
- bromo: CNC(=O)OCBr; [CH3] + [NH]C(=O)OCBr; 94.5
- mercapto: CNC(=O)OCS; [CH3] + [NH]C(=O)OCS; 95.9
- formyl: CNC(=O)OCC=O; [CH3] + [NH]C(=O)OCC=O; 95.6
- vinyl: C=CCOC(=O)NC; C=CCOC([NH])=O + [CH3]; 95.1
- hydroxy: CNC(=O)OCO; [CH3] + [NH]C(=O)OCO; 96.3
- cyclopropyl: CNC(=O)OCC1CC1; [CH3] + [NH]C(=O)OCC1CC1; 95.0
- acetamido: CNC(=O)OCNC(C)=O; [CH3] + CC(=O)NCOC([NH])=O; 96.1
- dimethylamino: CNC(=O)OCN(C)C; [CH3] + CN(C)COC([NH])=O; 94.6
- trifluoromethyl: CNC(=O)OCC(F)(F)F; [CH3] + [NH]C(=O)OCC(F)(F)F; 96.6
- H: CNC(=O)OC; [CH3] + COC([NH])=O; 94.8
- ethyl: CCCOC(=O)NC; CCCOC([NH])=O + [CH3]; 94.6
- carboxy: CNC(=O)OCC(=O)O; [CH3] + [NH]C(=O)OCC(=O)O; 95.5
- chloro: CNC(=O)OCCl; [CH3] + [NH]C(=O)OCCl; 95.0
- ethynyl: C#CCOC(=O)NC; C#CCOC([NH])=O + [CH3]; 95.5
- methyl: CCOC(=O)NC; CCOC([NH])=O + [CH3]; 94.7
- carbamoyl: CNC(=O)OCC(N)=O; [CH3] + [NH]C(=O)OCC(N)=O; 95.8
- methoxy: CNC(=O)OCOC; [CH3] + COCOC([NH])=O; 94.7
- nitro: CNC(=O)OC[N+](=O)[O-]; [CH3] + [NH]C(=O)OC[N+](=O)[O-]; 97.5
- amino: CNC(=O)OCN; [CH3] + [NH]C(=O)OCN; 94.1
- methylsulfonyl: CNC(=O)OCS(C)(=O)=O; [CH3] + CS(=O)(=O)COC([NH])=O; 97.1
- methoxycarbonyl: CNC(=O)OCC(=O)OC; [CH3] + COC(=O)COC([NH])=O; 95.5